Isomers, calculated (isolated molecules, 298.15 K):

C19H34S (±1.3 kJ/mol)

isomer: relative enthalpy (kJ/mol)
- C1CC[C@@H]2CCCC[C@@H]2[C@H](CCC[C@@H]2CCCS2)CC1: 0.0
- C1CC[C@@H]2CCCC[C@@H]2[C@H](CCC[C@H]2CCCS2)CC1: 0.6
- C1CC[C@@H]2CCCC[C@@H]2[C@@H](CCC[C@@H]2CCCS2)CC1: 1.4
- C1CC[C@@H]2CCCC[C@@H]2[C@@H](CCC[C@H]2CCCS2)CC1: 5.2

C13H18OSi (±3 kJ/mol)

- CCc1cc2ccoc2cc1[Si](C)(C)C: 0.0
- Cc1ccc(CC(=C=O)[Si](C)(C)C)cc1: 11.7
- C[Si](C)(C)C(=C=O)CCc1ccccc1: 19.5
- C[Si](C)(C)/C=C/C=C\Oc1ccccc1: 107.1
- C[Si](C)(C)[C@H]1C=C[C@@H](c2ccco2)C=C1: 119.4
- COc1ccc(CC#C[Si](C)(C)C)cc1: 142.9
- C[Si](C)(C)[C@@H]1C=C(Oc2ccccc2)C1: 149.6
- C[Si](C)(C)C1=C[C@@H](Oc2ccccc2)C1: 152.2
- C[Si](C)(C)/C=C/C=C/C=C/c1ccco1: 152.6
- COc1ccc(C#CC[Si](C)(C)C)cc1: 154.2
- C[Si](C)(C)CC=C=COc1ccccc1: 182.1
- C=C[C@@H]([SiH3])OC/C=C/Cc1ccccc1: 282.0

C8H10N2 (±1.9 kJ/mol)

- CC(C)c1ccc(C#N)[nH]1: 0.0
- C=Cc1cc(C2CC2)[nH]n1: 153.9
- C#Cc1ccc(N(C)C)[nH]1: 204.3